Calculated reaction enthalpies from bond strengths (isolated molecules, 298.15 K, bond dissociation enthalpies in kJ/mol, ±2 kJ/mol)

N#CC1CNCO1 + chlorine (ClCl) -> N#CC1(Cl)CNCO1 + hydrogen chloride (Cl); broken C-H in N#CC1CNCO1 360, Cl-Cl in chlorine (ClCl) 242; formed C-Cl in N#CC1(Cl)CNCO1 289, H-Cl in hydrogen chloride (Cl) 431; ΔH 602 - 720 = -118 kJ/mol

N#CC1SCC1O + chloromethane (CCl) -> methane (C) + N#CC1SCC1(O)Cl; broken H-C in N#CC1SCC1O 409, C-Cl in chloromethane (CCl) 350; formed H-C in methane (C) 438, C-Cl in N#CC1SCC1(O)Cl 340; ΔH 759 - 778 = -19 kJ/mol